Computed geometry (gas phase, Å, at the energy minimum)

20
C9H6N2O3
C -0.8912 1.4683 1.0714
H 1.8057 -2.9724 0.2051
O 0.6023 -0.9801 -2.9314
H -1.2505 2.0578 1.8947
H 1.5639 -2.5806 -2.1682
O -2.2329 3.6953 -0.0901
C 1.2583 -2.0693 0.4427
C -0.1496 0.2485 1.0928
C 1.0456 -1.7179 1.7857
C 0.0761 -0.1226 -0.2529
H 1.4322 -2.3554 2.5668
H 0.1868 -0.3081 3.1542
N -0.4935 0.8130 -1.0599
C 0.3482 -0.5706 2.1180
N -1.7455 2.8675 -0.8444
O -1.7854 2.9020 -2.0701
C 1.0020 -1.6479 -1.9968
H -0.4880 0.8026 -2.0674
C 0.7816 -1.2852 -0.5974
C -1.0661 1.7554 -0.2529

Structure: O=Cc1cccc2cc([N+](=O)[O-])[nH]c12

28
C14H10N2O2
O 1.7751 -2.9281 -2.5027
H 1.1858 -1.3450 -0.7894
C -0.6442 0.6225 0.2903
N 0.7048 -2.6614 -3.0459
C -2.8374 1.3927 -0.4777
O 0.2852 -3.1687 -4.0745
C 0.2017 0.5597 2.6354
H 3.3668 0.6932 3.8423
H -3.6896 2.0340 -0.3047
H -1.8780 -1.4857 -3.6641
H -1.8363 2.0591 1.3091
C 1.7936 0.7305 0.8404
C 2.8326 0.7512 1.7637
H -3.6157 0.5843 -2.3064
C -0.1085 -1.6744 -2.4110
C -0.6190 -0.1933 -0.8525
C -1.3261 -1.1866 -2.7919
H 1.0202 0.5204 4.6140
C -1.7781 1.4036 0.4506
C 0.4649 0.6342 1.2653
C 1.2405 0.5828 3.5577
C -1.6757 -0.2286 -1.7934
H 2.0121 0.8243 -0.2157
H 3.8537 0.8355 1.4196
H -0.8219 0.4679 2.9726
C 2.5590 0.6767 3.1248
C -2.8003 0.5895 -1.5972
N 0.3346 -1.0903 -1.2589

Structure: O=[N+]([O-])c1cc2cccc(-c3ccccc3)c2[nH]1

18
C8H5BrN2O2
H -2.7596 1.4396 2.0183
C 0.6209 -1.1168 -1.1087
C -0.4691 -0.5953 -0.3478
H 0.6295 -1.9421 -1.7971
C -2.1112 0.8784 1.3620
H -3.6684 -0.4568 0.7276
C -2.6230 -0.2068 0.6209
O 3.8318 0.4099 -0.8162
H 2.0028 1.3196 0.4835
Br -0.0498 2.6710 2.2181
N 3.0390 -0.4161 -1.2614
O 3.3016 -1.2929 -2.0692
C -0.7841 1.2307 1.2546
C 0.0359 0.4944 0.4005
C -1.8239 -0.9438 -0.2275
N 1.3637 0.6351 0.1176
H -2.2294 -1.7729 -0.7891
C 1.6934 -0.3353 -0.7861

Structure: O=[N+]([O-])c1cc2cccc(Br)c2[nH]1

22
C9H8N2O3
C 1.3187 -0.9597 -2.3040
C -0.7773 -0.7939 -0.4652
C -1.6351 -0.4848 0.6403
C -0.9142 -1.5904 -1.6036
H -2.6328 -0.8513 0.8103
H -1.6116 2.7955 2.0802
H -0.7352 0.5846 3.5665
C -0.9450 0.3660 1.4580
H 2.1357 -1.0151 -3.0061
O 3.5973 0.4453 -1.7926
O 2.7692 1.2800 0.0268
N 2.7001 0.5670 -0.9754
H -1.8282 -2.1414 -1.7766
H 0.9955 1.2410 1.2753
H -2.3806 0.7606 2.9565
N 0.3018 0.6066 0.9201
O -1.0849 2.3893 2.7723
C 0.4266 -0.0766 -0.2500
C -1.3336 0.9918 2.7526
H 0.0356 -2.2816 -3.3944
C 0.1324 -1.6676 -2.5115
C 1.4658 -0.1653 -1.1795

Structure: O=[N+]([O-])c1cccc2cc(CO)[nH]c12

18
C8H5ClN2O2
C -0.3515 0.1424 0.2873
C -0.4435 -0.7768 -0.7869
H 2.9313 0.9007 0.1087
H 2.7909 -0.7062 -1.7790
C 1.9958 0.4295 -0.1487
O 2.0524 2.1863 1.9390
H -2.2525 -1.9026 -1.5412
Cl -4.0894 -0.6175 0.6169
H 0.6409 -1.7801 -2.3547
C 1.9038 -0.4766 -1.2080
N 0.9713 1.6781 1.6973
C 0.8715 0.7387 0.5976
O -0.0600 1.9091 2.3309
H -1.8042 0.8500 1.6303
N -1.5907 0.2642 0.8426
C -1.8091 -1.2078 -0.8516
C -2.4546 -0.5507 0.1520
C 0.6976 -1.0806 -1.5327

Structure: O=[N+]([O-])c1cccc2cc(Cl)[nH]c12

19
C8H6N2O2S
S 0.1726 -3.8760 1.0488
C -1.8941 0.9421 0.1213
H 0.8955 -3.6513 2.1544
C -1.3440 -1.5179 0.7636
H -2.2691 -1.9180 1.1385
C -0.1607 -2.1987 0.6809
C 0.2717 -0.1478 -0.0900
C 0.8176 1.0335 -0.5999
C 0.0180 2.1529 -0.7473
H -1.9392 2.9877 -0.5089
C -1.3320 2.1032 -0.3870
H 0.4606 3.0534 -1.1432
N 2.2166 1.0943 -0.9748
H -2.9389 0.9164 0.3976
C -1.0973 -0.1956 0.2747
O 2.8753 0.0609 -0.8474
N 0.8141 -1.3696 0.1592
O 2.6683 2.1476 -1.3907
H 1.7649 -1.6172 -0.0497

Structure: O=[N+]([O-])c1cccc2cc(S)[nH]c12